A relaxed molecule: calculated positions (nm); atoms in the order of the SMILES, hydrogens last

C1: at (0.1707, -0.0199, 0.0558)
N2: at (0.0317, -0.0154, 0.0980)
C3: at (-0.0268, -0.1484, 0.0986)
C4: at (-0.0453, 0.0767, 0.0192)
N5: at (-0.0516, 0.0387, -0.1228)
C6: at (-0.1164, 0.1098, -0.2015)
F7: at (-0.1826, 0.2220, -0.1646)
H8: at (0.1825, -0.0599, -0.0456)
H9: at (0.2268, -0.0827, 0.1248)
H10: at (0.2128, 0.0805, 0.0587)
H11: at (0.0286, -0.2113, 0.1680)
H12: at (-0.1302, -0.1426, 0.1326)
H13: at (-0.0251, -0.1955, -0.0005)
H14: at (-0.0006, 0.1758, 0.0275)
H15: at (-0.1465, 0.0813, 0.0594)
H16: at (-0.1277, 0.0911, -0.3074)

Bonds of each atom but hydrogen, with their lengths:
C1: N2 0.1453, H8 0.1096, H9 0.1089, H10 0.1089
N2: C1 0.1453, C3 0.1453, C4 0.1436
C3: N2 0.1453, H11 0.1088, H12 0.1090, H13 0.1097
C4: N2 0.1436, N5 0.1471, H14 0.1090, H15 0.1090
N5: C4 0.1471, C6 0.1243
C6: N5 0.1243, F7 0.1354, H16 0.1081
F7: C6 0.1354

Double bond: N5=C6

SMILES: CN(C)C/N=C\F